Distorted molecules, calculated positions (Å) and forces (eV/Å, ±0.009). Atoms in the order of the SMILES, hydrogens last

# OCCc1ccc(CCO)s1

Energy above the relaxed shape: 0.62 eV

atom,x (Å),y (Å),z (Å),Fx (eV/Å),Fy (eV/Å),Fz (eV/Å)
O1,0.43,1.47,-3.07,-0.01,0.00,0.01
C2,-0.72,2.05,-2.47,0.04,0.01,0.01
C3,-0.44,2.56,-1.06,-0.01,0.01,-0.02
C4,-0.01,1.45,-0.15,-0.06,-0.01,0.02
C5,1.26,1.05,0.15,0.05,-0.01,0.02
C6,1.30,-0.09,1.01,0.01,0.01,0.01
C7,0.05,-0.54,1.35,-0.12,-0.41,-0.19
C8,-0.30,-1.74,2.18,-0.35,-1.11,0.44
C9,-0.58,-3.07,1.38,1.94,8.06,-6.18
O10,0.59,-3.34,0.56,-0.42,-1.10,0.81
S11,-1.16,0.43,0.61,-0.01,-0.01,-0.02
H12,0.75,0.78,-2.48,0.01,0.00,-0.01
H13,-1.01,2.87,-3.12,0.00,0.00,0.00
H14,-1.54,1.33,-2.45,-0.01,-0.01,0.00
H15,0.36,3.30,-1.11,0.01,0.00,0.00
H16,-1.33,3.05,-0.68,0.00,0.00,0.00
H17,2.14,1.56,-0.21,-0.01,-0.01,0.01
H18,2.21,-0.55,1.37,0.00,-0.02,-0.01
H19,0.52,-1.96,2.86,0.01,0.11,0.05
H20,-1.19,-1.54,2.78,0.05,0.12,0.09
H21,-1.41,-2.78,0.64,0.52,-0.84,1.11
H22,-0.79,-3.82,1.93,-1.15,-4.99,3.55
H23,0.86,-2.57,0.05,-0.47,0.19,0.30

# Cc1ccc([C@@H](c2ccccc2)[C@@H]2CO2)cc1

Energy above the relaxed shape: 0.26 eV

atom,x (Å),y (Å),z (Å),Fx (eV/Å),Fy (eV/Å),Fz (eV/Å)
C1,-0.89,4.46,1.20,0.01,-0.01,0.00
C2,-0.63,3.12,0.59,-0.01,0.01,-0.01
C3,-1.00,1.95,1.26,0.00,0.00,-0.01
C4,-0.74,0.69,0.71,-0.02,0.01,0.02
C5,-0.10,0.58,-0.52,0.00,-0.05,-0.01
C6,0.16,-0.78,-1.14,0.29,0.07,-0.19
C7,0.86,-1.72,-0.19,-0.03,0.02,0.01
C8,0.16,-2.68,0.55,0.04,0.02,-0.03
C9,0.84,-3.51,1.44,-0.02,-0.01,0.02
C10,2.21,-3.39,1.61,0.01,0.03,-0.03
C11,2.91,-2.44,0.88,-0.01,-0.04,0.03
C12,2.24,-1.61,-0.01,-0.02,0.01,-0.01
C13,-1.08,-1.40,-1.74,2.98,-0.11,-1.94
C14,-2.25,-0.63,-2.14,0.09,0.86,-1.35
O15,-2.18,-1.41,-1.01,-3.57,-0.76,3.59
C16,0.27,1.74,-1.19,0.01,0.04,0.00
C17,0.01,2.99,-0.64,0.00,-0.03,0.00
H18,-0.92,5.24,0.44,0.00,0.01,-0.01
H19,-0.10,4.73,1.91,0.01,0.00,0.01
H20,-1.83,4.47,1.75,-0.01,0.00,0.00
H21,-1.51,2.02,2.21,0.00,0.00,0.01
H22,-1.04,-0.20,1.25,0.01,0.00,0.01
H23,0.84,-0.61,-1.99,0.04,0.02,0.04
H24,-0.91,-2.78,0.43,-0.01,-0.01,0.01
H25,0.28,-4.25,2.00,0.01,0.00,-0.01
H26,2.73,-4.04,2.30,0.01,-0.01,0.01
H27,3.98,-2.34,1.00,0.00,0.00,0.00
H28,2.78,-0.86,-0.57,-0.01,-0.01,0.00
H29,-0.90,-2.34,-2.25,0.24,-0.01,-0.24
H30,-2.26,0.44,-1.98,0.00,-0.01,0.05
H31,-2.89,-1.00,-2.93,-0.03,-0.04,0.02
H32,0.76,1.67,-2.15,0.00,0.00,0.01
H33,0.31,3.89,-1.17,0.00,0.00,0.00